Electron affinities of radicals (computed, isolated molecules, 298.15 K, ±1.8 kJ/mol)

radical,anion,electron affinity (kJ/mol)
[O]C(=O)CCS,O=C([O-])CCS,358
O=C(O)[CH]CS,O=C(O)[CH-]CS,202
O=C(O)CC[S],O=C(O)CC[S-],281
[CH2]C(=O)CC(=O)OCC(F)(F)F,[CH2-]C(=O)CC(=O)OCC(F)(F)F,227
CC(=O)[CH]C(=O)OCC(F)(F)F,CC(=O)[CH-]C(=O)OCC(F)(F)F,305